**Conformers (computed, isolated molecules, atoms numbered as in the SMILES, hydrogens last, from a machine-learned potential, ±0.004 eV)**

**C#C[C@H]1[C@H](N(C[C@H](O)F)C(C)=O)C[C@@]2(B(O)O)NCCC[C@H]12**

{"conformer": "1", "shape": "C3-C4-N5-C6 114°; C4-N5-C6-C7 -74°; N5-C6-C7-O8 -64°; C6-C7-O8-H29 152°; C4-N5-C10-C11 178°; C13 on C14 equatorial; B15 on C14 axial; C3 on C22 equatorial", "relative_energy_ev": 0.000}
{"conformer": "2", "shape": "C3-C4-N5-C6 132°; C4-N5-C6-C7 -86°; N5-C6-C7-O8 65°; C6-C7-O8-H29 -171°; C4-N5-C10-C11 -179°; C13 on C14 equatorial; B15 on C14 axial; C3 on C22 equatorial", "relative_energy_ev": 0.315}

**C#C[C@H]1[C@@H](N(C[C@H](O)F)C(C)=O)C[C@@]2(B(O)O)NCCC[C@H]12**

{"conformer": "1", "shape": "C3-C4-N5-C6 -106°; C4-N5-C6-C7 -81°; N5-C6-C7-O8 -72°; C6-C7-O8-H29 168°; C4-N5-C10-C11 -178°; hydrogen bond O17-H···N18 2.02 Å", "relative_energy_ev": 0.000}
{"conformer": "2", "shape": "C3-C4-N5-C6 -106°; C4-N5-C6-C7 -88°; N5-C6-C7-O8 -178°; C6-C7-O8-H29 175°; C4-N5-C10-C11 -177°; C13 on C14 equatorial; B15 on C14 axial; C3 on C22 equatorial", "relative_energy_ev": 0.204}
{"conformer": "3", "shape": "C3-C4-N5-C6 -110°; C4-N5-C6-C7 78°; N5-C6-C7-O8 -167°; C6-C7-O8-H29 178°; C4-N5-C10-C11 180°; C13 on C14 equatorial; B15 on C14 axial; C3 on C22 equatorial", "relative_energy_ev": 0.211}
{"conformer": "4", "shape": "C3-C4-N5-C6 -104°; C4-N5-C6-C7 -87°; N5-C6-C7-O8 57°; C6-C7-O8-H29 178°; C4-N5-C10-C11 -176°; C13 on C14 equatorial; B15 on C14 axial; C3 on C22 equatorial", "relative_energy_ev": 0.236}

**CC(=O)ON1CCN(N)CC1**

{"conformer": "1", "shape": "C1-C2-O4-N5 -178°; C2-O4-N5-C6 -86°; C7-N8-N9-H19 40°; O4 on N5 equatorial; N9 on N8 equatorial", "relative_energy_ev": 0.000}
{"conformer": "2", "shape": "C1-C2-O4-N5 0°; C2-O4-N5-C6 -122°; C7-N8-N9-H19 -161°; O4 on N5 equatorial; N9 on N8 equatorial", "relative_energy_ev": 0.075}
{"conformer": "3", "shape": "C1-C2-O4-N5 175°; C2-O4-N5-C6 88°; C7-N8-N9-H19 -153°; O4 on N5 equatorial; N9 on N8 axial", "relative_energy_ev": 0.102}
{"conformer": "4", "shape": "C1-C2-O4-N5 180°; C2-O4-N5-C6 63°; C7-N8-N9-H19 39°; O4 on N5 equatorial; N9 on N8 equatorial", "relative_energy_ev": 0.148}
{"conformer": "5", "shape": "C1-C2-O4-N5 -180°; C2-O4-N5-C6 -122°; C7-N8-N9-H19 -67°; O4 on N5 equatorial; N9 on N8 equatorial", "relative_energy_ev": 0.151}

**O=C(NCC1CC1)OCS**

{"conformer": "1", "shape": "O1-C2-N3-C4 -11°; C2-N3-C4-C5 -83°; N3-C4-C5-C6 -153°; O1-C2-O8-C9 3°; C2-O8-C9-S10 77°", "relative_energy_ev": 0.000}
{"conformer": "2", "shape": "O1-C2-N3-C4 -11°; C2-N3-C4-C5 -92°; N3-C4-C5-C6 -152°; O1-C2-O8-C9 -3°; C2-O8-C9-S10 -77°", "relative_energy_ev": 0.005}
{"conformer": "3", "shape": "O1-C2-N3-C4 166°; C2-N3-C4-C5 -76°; N3-C4-C5-C6 -153°; O1-C2-O8-C9 -3°; C2-O8-C9-S10 -78°", "relative_energy_ev": 0.054}
{"conformer": "4", "shape": "O1-C2-N3-C4 -170°; C2-N3-C4-C5 -171°; N3-C4-C5-C6 -150°; O1-C2-O8-C9 2°; C2-O8-C9-S10 78°", "relative_energy_ev": 0.060}
{"conformer": "5", "shape": "O1-C2-N3-C4 172°; C2-N3-C4-C5 170°; N3-C4-C5-C6 150°; O1-C2-O8-C9 4°; C2-O8-C9-S10 77°", "relative_energy_ev": 0.061}

**CS[C@H]1C=C(F)C1**

{"conformer": "1", "shape": "C1-S2-C3-C4 -177°", "relative_energy_ev": 0.000}
{"conformer": "2", "shape": "C1-S2-C3-C4 -45°", "relative_energy_ev": 0.006}

**CC(=O)Oc1cc(C(F)(F)F)ccn1**

{"conformer": "1", "shape": "C1-C2-O4-C5 179°; C2-O4-C5-C6 70°; C6-C7-C8-F9 -95°", "relative_energy_ev": 0.000}
{"conformer": "2", "shape": "C1-C2-O4-C5 -29°; C2-O4-C5-C6 146°; C6-C7-C8-F9 144°", "relative_energy_ev": 0.127}